Enthalpies of isomers of C15H18N2O, calculated (gas phase, 298.15 K, ±0.8 kcal/mol):

| isomer | relative enthalpy (kcal/mol) |
| --- | --- |
| O[C@H](c1nccc2ccccc12)[C@@H]1CCCCN1 | 0.0 |
| NC[C@H](COc1ccccc1)c1ccc(N)cc1 | 11.6 |